Proton affinities, computed (isolated molecules, 298.15 K, machine-learned potential, ±3 kJ/mol)

COP(=O)(CC(=O)NCOC(C)=O)OC:

ion formed: atom | proton affinity (kJ/mol)
COP(=O)(CC(=[OH+])NCOC(C)=O)OC: O | 926.7
COP(=[OH+])(CC(=O)NCOC(C)=O)OC: O | 924.7

COP(=O)(CC(=O)NCS(C)(=O)=O)OC:

COP(=[OH+])(CC(=O)NCS(C)(=O)=O)OC: O | 919.7
COP(=O)(CC(=[OH+])NCS(C)(=O)=O)OC: O | 900.8